# Tautomeric equilibria (computed, isolated molecules, 298.15 K, from a machine-learned potential, ±0.4 kcal/mol)

tautomer A: tautomer B | ΔH (A to B) (kcal/mol) | ΔG (A to B) (kcal/mol) | B at equilibrium (%)
C=C(O)OC(C)CCF: CC(=O)OC(C)CCF | -27.5 | -28.3 | >99
C=C(O)OC(C)CCO: CC(=O)OC(C)CCO | -28.5 | -29.0 | >99
C=C(O)OC(C)CCl: CC(=O)OC(C)CCl | -26.2 | -26.7 | >99
C=C(O)OC(C)CS: CC(=O)OC(C)CS | -26.5 | -27.1 | >99
C=C(O)OC(C)N: CC(=O)OC(C)N | -25.2 | -26.0 | >99
C=C(O)OC(C)P(C)C: CC(=O)OC(C)P(C)C | -26.6 | -27.3 | >99